**Calculated reaction enthalpies from bond strengths (isolated molecules, 298.15 K, bond dissociation enthalpies in kJ/mol, from a machine-learned potential, ±2 kJ/mol)**

O=c1ccn(C(F)F)cc1 + hydrogen bromide (Br) -> FC(F)Br + O=c1cc[nH]cc1: ΔH 31 kJ/mol
  broken: C-N in O=c1ccn(C(F)F)cc1 340, Br-H in hydrogen bromide (Br) 365
  formed: C-Br in FC(F)Br 293, N-H in O=c1cc[nH]cc1 381

COc1ccc2cccc(C(N)=O)c2c1 + water (O) -> methyl hydroperoxide (COO) + 1-carbamoylnaphthalene (NC(=O)c1cccc2ccccc12): ΔH 274 kJ/mol
  broken: O-C in COc1ccc2cccc(C(N)=O)c2c1 433, O-H in water (O) 496
  formed: O-O in methyl hydroperoxide (COO) 184, C-H in 1-carbamoylnaphthalene (NC(=O)c1cccc2ccccc12) 471